# Conformers (computed, isolated molecules, atoms numbered as in the SMILES, hydrogens last, from a machine-learned potential, ±0.1 kcal/mol)

## N#CC=C=CCB(O)O

{"conformer": "1", "shape": "C4-C5-C6-B7 -126°; C5-C6-B7-O8 160°; C6-B7-O8-H14 -3°; C6-B7-O9-H15 -178°", "delta_e_kcal_per_mol": 0.00}
{"conformer": "2", "shape": "C4-C5-C6-B7 -126°; C5-C6-B7-O8 153°; C6-B7-O8-H14 -4°; C6-B7-O9-H15 -178°", "delta_e_kcal_per_mol": 0.01}
{"conformer": "3", "shape": "C4-C5-C6-B7 113°; C5-C6-B7-O8 83°; C6-B7-O8-H14 -177°; C6-B7-O9-H15 0°", "delta_e_kcal_per_mol": 0.29}
{"conformer": "4", "shape": "C4-C5-C6-B7 -123°; C5-C6-B7-O8 162°; C6-B7-O8-H14 178°; C6-B7-O9-H15 -178°", "delta_e_kcal_per_mol": 2.34}

## N#CCC=C=CC1CC1

{"conformer": "1", "shape": "C2-C3-C4-C5 122°; C5-C6-C7-C8 -145°", "delta_e_kcal_per_mol": 0.00}
{"conformer": "2", "shape": "C2-C3-C4-C5 120°; C5-C6-C7-C8 -78°", "delta_e_kcal_per_mol": 0.19}
{"conformer": "3", "shape": "C2-C3-C4-C5 122°; C5-C6-C7-C8 78°", "delta_e_kcal_per_mol": 2.66}

## N#CCC=C=CCC1CC1

{"conformer": "1", "shape": "C2-C3-C4-C5 122°; C5-C6-C7-C8 118°; C6-C7-C8-C9 82°", "delta_e_kcal_per_mol": 0.00}
{"conformer": "2", "shape": "C2-C3-C4-C5 -120°; C5-C6-C7-C8 117°; C6-C7-C8-C9 82°", "delta_e_kcal_per_mol": 0.02}
{"conformer": "3", "shape": "C2-C3-C4-C5 122°; C5-C6-C7-C8 121°; C6-C7-C8-C9 82°", "delta_e_kcal_per_mol": 0.08}
{"conformer": "4", "shape": "C2-C3-C4-C5 122°; C5-C6-C7-C8 -120°; C6-C7-C8-C9 -81°", "delta_e_kcal_per_mol": 0.09}
{"conformer": "5", "shape": "C2-C3-C4-C5 -119°; C5-C6-C7-C8 117°; C6-C7-C8-C9 -152°", "delta_e_kcal_per_mol": 0.23}

## N#CCC=C=CCCCO

{"conformer": "1", "shape": "C2-C3-C4-C5 123°; C5-C6-C7-C8 116°; C6-C7-C8-C9 -66°; C7-C8-C9-O10 -63°; C8-C9-O10-H21 176°", "delta_e_kcal_per_mol": 0.00}
{"conformer": "2", "shape": "C2-C3-C4-C5 122°; C5-C6-C7-C8 116°; C6-C7-C8-C9 175°; C7-C8-C9-O10 -62°; C8-C9-O10-H21 -68°", "delta_e_kcal_per_mol": 0.54}
{"conformer": "3", "shape": "C2-C3-C4-C5 120°; C5-C6-C7-C8 116°; C6-C7-C8-C9 -65°; C7-C8-C9-O10 179°; C8-C9-O10-H21 63°", "delta_e_kcal_per_mol": 0.70}
{"conformer": "4", "shape": "C2-C3-C4-C5 123°; C5-C6-C7-C8 119°; C6-C7-C8-C9 -66°; C7-C8-C9-O10 -177°; C8-C9-O10-H21 -176°", "delta_e_kcal_per_mol": 0.75}
{"conformer": "5", "shape": "C2-C3-C4-C5 -120°; C5-C6-C7-C8 117°; C6-C7-C8-C9 -67°; C7-C8-C9-O10 -176°; C8-C9-O10-H21 -66°", "delta_e_kcal_per_mol": 1.01}

## N#CCC=C=CCc1ccccc1

{"conformer": "1", "shape": "C2-C3-C4-C5 110°; C5-C6-C7-C8 98°; C6-C7-C8-C9 100°", "delta_e_kcal_per_mol": 0.00}
{"conformer": "2", "shape": "C2-C3-C4-C5 121°; C5-C6-C7-C8 -118°; C6-C7-C8-C9 -97°", "delta_e_kcal_per_mol": 0.05}
{"conformer": "3", "shape": "C2-C3-C4-C5 -122°; C5-C6-C7-C8 117°; C6-C7-C8-C9 -85°", "delta_e_kcal_per_mol": 0.14}
{"conformer": "4", "shape": "C2-C3-C4-C5 120°; C5-C6-C7-C8 118°; C6-C7-C8-C9 106°", "delta_e_kcal_per_mol": 0.15}

## N#CCC=C=CCc1cccs1

{"conformer": "1", "shape": "C2-C3-C4-C5 119°; C5-C6-C7-C8 116°; C6-C7-C8-C9 -93°", "delta_e_kcal_per_mol": 0.00}
{"conformer": "2", "shape": "C2-C3-C4-C5 -123°; C5-C6-C7-C8 119°; C6-C7-C8-C9 -87°", "delta_e_kcal_per_mol": 0.22}
{"conformer": "3", "shape": "C2-C3-C4-C5 -125°; C5-C6-C7-C8 115°; C6-C7-C8-C9 -98°", "delta_e_kcal_per_mol": 0.28}
{"conformer": "4", "shape": "C2-C3-C4-C5 -121°; C5-C6-C7-C8 122°; C6-C7-C8-C9 -72°", "delta_e_kcal_per_mol": 0.31}
{"conformer": "5", "shape": "C2-C3-C4-C5 124°; C5-C6-C7-C8 119°; C6-C7-C8-C9 -80°", "delta_e_kcal_per_mol": 0.43}